Computed conformers (isolated molecules, atoms numbered as in the SMILES, hydrogens last, ±0.004 eV)

C1N[C@@H]2SCC[C@@H]2CS1:

| conformer | shape | ΔE (eV) |
| --- | --- | --- |
| 1 | S4 on C3 equatorial; C6 on C7 axial | 0.000 |
| 2 | S4 on C3 equatorial; C6 on C7 axial | 0.100 |
| 3 | differs in other angles | 0.135 |
| 4 | differs in other angles | 0.215 |
| 5 | differs in other angles | 0.241 |

C1N[C@@H]2SCC[C@H]2CS1:

| conformer | shape | ΔE (eV) |
| --- | --- | --- |
| 1 | S4 on C3 equatorial; C6 on C7 equatorial | 0.000 |
| 2 | differs in other angles | 0.107 |

C[Si](C)(C)c1ccc(OC(F)(F)F)o1:

| conformer | shape | ΔE (eV) |
| --- | --- | --- |
| 1 | C1-Si2-C5-C6 0°; C7-C8-O9-C10 -1°; C8-O9-C10-F11 -180° | 0.000 |
| 2 | C1-Si2-C5-C6 -1°; C7-C8-O9-C10 -178°; C8-O9-C10-F11 -62° | 0.053 |

C=CCN(c1ccc(Cl)cn1)[C@@H]1CCC[C@@H]2SCNC[C@@H]21:

| conformer | shape | ΔE (eV) |
| --- | --- | --- |
| 1 | C1-C2-C3-N4 -2°; C2-C3-N4-C5 85°; C3-N4-C5-C6 178°; C3-N4-C12-C13 29°; N4 on C12 equatorial; S17 on C16 equatorial; C20 on C21 axial; C15 on C16 axial; C12 on C21 equatorial | 0.000 |
| 2 | C1-C2-C3-N4 -125°; C2-C3-N4-C5 -86°; C3-N4-C5-C6 -172°; C3-N4-C12-C13 17°; N4 on C12 equatorial; S17 on C16 equatorial; C20 on C21 axial; C15 on C16 axial; C12 on C21 equatorial | 0.044 |
| 3 | C1-C2-C3-N4 123°; C2-C3-N4-C5 153°; C3-N4-C5-C6 10°; C3-N4-C12-C13 -127°; N4 on C12 equatorial; S17 on C16 equatorial; C20 on C21 axial; C15 on C16 axial; C12 on C21 equatorial | 0.146 |
| 4 | C1-C2-C3-N4 124°; C2-C3-N4-C5 149°; C3-N4-C5-C6 5°; C3-N4-C12-C13 -122° | 0.304 |
| 5 | C1-C2-C3-N4 3°; C2-C3-N4-C5 82°; C3-N4-C5-C6 -8°; C3-N4-C12-C13 31° | 0.314 |

C=CCN(c1ccc(Cl)cn1)[C@@H]1CCC[C@@H]2SCNC[C@H]21:

| conformer | shape | ΔE (eV) |
| --- | --- | --- |
| 1 | C1-C2-C3-N4 -1°; C2-C3-N4-C5 82°; C3-N4-C5-C6 -9°; C3-N4-C12-C13 60°; N4 on C12 equatorial; S17 on C16 equatorial; C20 on C21 equatorial; C15 on C16 equatorial; C12 on C21 equatorial | 0.000 |
| 2 | C1-C2-C3-N4 122°; C2-C3-N4-C5 97°; C3-N4-C5-C6 -14°; C3-N4-C12-C13 -100°; N4 on C12 equatorial; S17 on C16 equatorial; C20 on C21 equatorial; C15 on C16 equatorial; C12 on C21 equatorial | 0.106 |
| 3 | C1-C2-C3-N4 3°; C2-C3-N4-C5 -79°; C3-N4-C5-C6 176°; C3-N4-C12-C13 60°; N4 on C12 equatorial; S17 on C16 equatorial; C20 on C21 equatorial; C15 on C16 equatorial; C12 on C21 equatorial | 0.134 |
| 4 | C1-C2-C3-N4 1°; C2-C3-N4-C5 80°; C3-N4-C5-C6 -6°; C3-N4-C12-C13 63° | 0.221 |
| 5 | C1-C2-C3-N4 4°; C2-C3-N4-C5 -85°; C3-N4-C5-C6 17°; C3-N4-C12-C13 65° | 0.240 |

C=CCN(c1ccc(Cl)cn1)[C@@H]1CCC[C@H]2SCNC[C@@H]12:

| conformer | shape | ΔE (eV) |
| --- | --- | --- |
| 1 | C1-C2-C3-N4 129°; C2-C3-N4-C5 76°; C3-N4-C5-C6 -173°; C3-N4-C12-C13 74°; N4 on C12 equatorial; S17 on C16 axial; C20 on C21 equatorial; C15 on C16 equatorial; C12 on C21 axial | 0.000 |
| 2 | C1-C2-C3-N4 4°; C2-C3-N4-C5 74°; C3-N4-C5-C6 4°; C3-N4-C12-C13 66°; N4 on C12 equatorial; S17 on C16 axial; C20 on C21 equatorial; C15 on C16 equatorial; C12 on C21 axial | 0.023 |
| 3 | C1-C2-C3-N4 134°; C2-C3-N4-C5 169°; C3-N4-C5-C6 -4°; C3-N4-C12-C13 -93°; N4 on C12 equatorial; S17 on C16 axial; C20 on C21 equatorial; C15 on C16 equatorial; C12 on C21 axial | 0.054 |
| 4 | C1-C2-C3-N4 3°; C2-C3-N4-C5 -82°; C3-N4-C5-C6 180°; C3-N4-C12-C13 62° | 0.154 |
| 5 | C1-C2-C3-N4 -5°; C2-C3-N4-C5 -77°; C3-N4-C5-C6 177°; C3-N4-C12-C13 62° | 0.192 |